Calculated bond strengths (isolated molecules, 298.15 K, ±0.03 eV)

**O=C(C=Cc1ccc(F)cc1)OCO**

bond	radicals formed	bond dissociation enthalpy (eV)
C-F	O=C(C=Cc1cc[c]cc1)OCO + [F]	5.492
C-C	[CH]=CC(=O)OCO + Fc1cc[c]cc1	5.195
C-H	O=C(C=Cc1c[c]c(F)cc1)OCO + [H]	5.009
C-H	O=C(C=Cc1[c]cc(F)cc1)OCO + [H]	4.926
C-H	O=C([C]=Cc1ccc(F)cc1)OCO + [H]	4.889
C-C	O=[C]OCO + [CH]=Cc1ccc(F)cc1	4.666
O-H	[O]COC(=O)C=Cc1ccc(F)cc1 + [H]	4.665
C-H	O=C(C=[C]c1ccc(F)cc1)OCO + [H]	4.595
C-O	[CH2]OC(=O)C=Cc1ccc(F)cc1 + [OH]	4.345
C-O	O=[C]C=Cc1ccc(F)cc1 + [O]CO	4.282
C-H	O=C(C=Cc1ccc(F)cc1)O[CH]O + [H]	4.235
C-O	[O]C(=O)C=Cc1ccc(F)cc1 + [CH2]O	4.050

**O=C(C=Cc1ccc(F)cc1)OCc1cccs1**

bond	radicals formed	bond dissociation enthalpy (eV)
C-F	O=C(C=Cc1cc[c]cc1)OCc1cccs1 + [F]	5.492
C-C	[CH]=CC(=O)OCc1cccs1 + Fc1cc[c]cc1	5.191
C-H	O=C(C=Cc1ccc(F)cc1)OCc1cc[c]s1 + [H]	5.097
C-H	O=C(C=Cc1ccc(F)cc1)OCc1[c]ccs1 + [H]	5.050
C-H	O=C(C=Cc1ccc(F)cc1)OCc1c[c]cs1 + [H]	5.007
C-H	O=C(C=Cc1c[c]c(F)cc1)OCc1cccs1 + [H]	4.996
C-H	O=C(C=Cc1[c]cc(F)cc1)OCc1cccs1 + [H]	4.884
C-H	O=C([C]=Cc1ccc(F)cc1)OCc1cccs1 + [H]	4.876
C-C	O=[C]OCc1cccs1 + [CH]=Cc1ccc(F)cc1	4.614
C-C	[CH2]OC(=O)C=Cc1ccc(F)cc1 + [c]1cccs1	4.612
C-H	O=C(C=[C]c1ccc(F)cc1)OCc1cccs1 + [H]	4.585
C-O	O=[C]C=Cc1ccc(F)cc1 + [O]Cc1cccs1	4.366
C-H	O=C(C=Cc1ccc(F)cc1)O[CH]c1cccs1 + [H]	3.670
C-O	[O]C(=O)C=Cc1ccc(F)cc1 + [CH2]c1cccs1	3.214

**O=C(C=Cc1ccco1)OCCF**

bond	radicals formed	bond dissociation enthalpy (eV)
C-C	[CH]=CC(=O)OCCF + [c]1ccco1	5.636
C-H	O=C(C=Cc1[c]cco1)OCCF + [H]	5.215
C-H	O=C(C=Cc1c[c]co1)OCCF + [H]	5.214
C-H	O=C(C=Cc1cc[c]o1)OCCF + [H]	5.199
C-H	O=C([C]=Cc1ccco1)OCCF + [H]	4.973
C-F	[CH2]COC(=O)C=Cc1ccco1 + [F]	4.890
C-C	O=[C]OCCF + [CH]=Cc1ccco1	4.746
C-H	O=C(C=[C]c1ccco1)OCCF + [H]	4.667
C-O	O=[C]C=Cc1ccco1 + [O]CCF	4.344
C-H	O=C(C=Cc1ccco1)OC[CH]F + [H]	4.313
C-H	O=C(C=Cc1ccco1)O[CH]CF + [H]	4.221
C-C	[CH2]OC(=O)C=Cc1ccco1 + [CH2]F	3.913
C-O	[O]C(=O)C=Cc1ccco1 + [CH2]CF	3.875

**O=C(C=Cc1ccco1)OCc1ccc(Cl)cc1**

bond	radicals formed	bond dissociation enthalpy (eV)
C-C	[CH]=CC(=O)OCc1ccc(Cl)cc1 + [c]1ccco1	5.621
C-H	O=C(C=Cc1[c]cco1)OCc1ccc(Cl)cc1 + [H]	5.213
C-H	O=C(C=Cc1c[c]co1)OCc1ccc(Cl)cc1 + [H]	5.210
C-H	O=C(C=Cc1cc[c]o1)OCc1ccc(Cl)cc1 + [H]	5.195
C-H	O=C(C=Cc1ccco1)OCc1c[c]c(Cl)cc1 + [H]	4.962
C-H	O=C([C]=Cc1ccco1)OCc1ccc(Cl)cc1 + [H]	4.961
C-H	O=C(C=Cc1ccco1)OCc1[c]cc(Cl)cc1 + [H]	4.898
C-C	O=[C]OCc1ccc(Cl)cc1 + [CH]=Cc1ccco1	4.715
C-H	O=C(C=[C]c1ccco1)OCc1ccc(Cl)cc1 + [H]	4.660
C-C	[CH2]OC(=O)C=Cc1ccco1 + Clc1cc[c]cc1	4.426
C-O	O=[C]C=Cc1ccco1 + [O]Cc1ccc(Cl)cc1	4.329
C-Cl	O=C(C=Cc1ccco1)OCc1cc[c]cc1 + [Cl]	4.208
C-H	O=C(C=Cc1ccco1)O[CH]c1ccc(Cl)cc1 + [H]	3.748
C-O	[O]C(=O)C=Cc1ccco1 + [CH2]c1ccc(Cl)cc1	3.318